Computed geometry of CP(C)NC(=O)Nc1ccccc1, C9H13N2OP (gas phase, Å, at the energy minimum):

26
CP(C)NC(=O)Nc1ccccc1 C9H13N2OP
C -0.6113 3.2377 2.1882
P 0.5189 1.8825 1.7150
C 2.1180 2.7257 1.9771
N 0.4017 1.9381 0.0133
C 0.1115 0.8966 -0.8634
O 0.0536 1.0947 -2.0612
N -0.0905 -0.3101 -0.2536
C -0.3791 -1.5428 -0.8582
C -0.5755 -1.7090 -2.2294
C -0.8612 -2.9774 -2.7250
C -0.9554 -4.0791 -1.8845
C -0.7597 -3.9057 -0.5184
C -0.4738 -2.6487 -0.0087
H -0.3785 4.1611 1.6557
H -0.5243 3.4177 3.2600
H -1.6368 2.9471 1.9691
H 2.9267 2.0894 1.6237
H 2.1587 3.6829 1.4552
H 2.2574 2.9012 3.0439
H 0.5349 2.7984 -0.4987
H 0.0057 -0.3207 0.7497
H -0.5033 -0.8589 -2.8852
H -1.0125 -3.0973 -3.7887
H -1.1779 -5.0570 -2.2856
H -0.8278 -4.7487 0.1546
H -0.3196 -2.5178 1.0551

Rotational constants (GHz): 1.743, 0.313, 0.284